Computed positions (bohr) and forces (hartree/bohr, ±0.00018), a distorted molecule. Atoms in the order of the SMILES, hydrogens last

CN(C)[C@H]1COC(=O)[C@@H]1CCO

Energy above the relaxed shape: 0.0087 hartree

27
positions, forces
C -4.144 2.476 -0.054 0.0000 -0.0002 0.0000
N -1.909 1.141 0.843 0.0003 -0.0004 0.0001
C -0.992 2.266 3.181 0.0002 0.0002 0.0004
C -0.036 0.868 -1.161 -0.0014 -0.0047 0.0000
C 1.320 3.279 -2.035 0.0009 -0.0008 -0.0006
O 3.591 2.417 -3.232 -0.0002 0.0008 -0.0009
C 4.175 0.051 -2.427 0.0005 0.0018 0.0016
O 6.024 -1.034 -3.134 -0.0003 0.0002 -0.0001
C 2.181 -0.887 -0.585 0.0117 -0.0110 -0.0009
C 1.903 -3.794 -0.826 -0.1027 0.0468 -0.0084
C 0.098 -4.856 1.226 0.0134 -0.0043 -0.0020
O -2.473 -4.172 1.027 0.0064 0.0019 -0.0044
H -4.864 1.551 -1.745 -0.0001 0.0000 0.0001
H -3.764 4.466 -0.493 0.0000 0.0004 -0.0001
H -5.599 2.407 1.397 0.0000 0.0000 0.0000
H -0.496 4.270 2.987 -0.0001 -0.0003 0.0000
H -2.478 2.117 4.596 0.0000 0.0000 -0.0001
H 0.647 1.248 3.887 -0.0003 0.0002 -0.0002
H -1.044 0.076 -2.781 -0.0002 0.0000 -0.0002
H 1.828 4.495 -0.451 0.0001 0.0002 0.0004
H 0.264 4.370 -3.417 0.0000 -0.0003 0.0003
H 2.936 -0.471 1.296 0.0003 0.0013 0.0005
H 3.607 -4.630 -0.788 0.0607 -0.0293 0.0016
H 0.915 -4.136 -2.669 0.0133 -0.0016 0.0113
H 0.162 -6.907 1.087 -0.0013 -0.0011 0.0015
H 0.860 -4.343 3.087 -0.0011 -0.0002 0.0006
H -2.565 -2.340 1.183 -0.0001 0.0003 -0.0002